# Conformers (calculated, isolated molecules, atoms numbered as in the SMILES, hydrogens last, machine-learned potential, ±0.1 kcal/mol)

## C=C[C@H](O/C=C/OC(C)=O)[C@H]1CO1

conformer: shape | ΔE (kcal/mol)
1: C1-C2-C3-O4 7°; C2-C3-O4-C5 83°; C3-O4-C5-C6 -11°; C5-C6-O7-C8 180°; C6-O7-C8-C9 179° | 0.00
2: C1-C2-C3-O4 -131°; C2-C3-O4-C5 152°; C3-O4-C5-C6 -151°; C5-C6-O7-C8 179°; C6-O7-C8-C9 179° | 0.55
3: C1-C2-C3-O4 -122°; C2-C3-O4-C5 69°; C3-O4-C5-C6 176°; C5-C6-O7-C8 -179°; C6-O7-C8-C9 -179° | 0.60
4: C1-C2-C3-O4 -134°; C2-C3-O4-C5 161°; C3-O4-C5-C6 -3°; C5-C6-O7-C8 -164°; C6-O7-C8-C9 -179° | 0.71
5: C1-C2-C3-O4 135°; C2-C3-O4-C5 156°; C3-O4-C5-C6 -6°; C5-C6-O7-C8 -153°; C6-O7-C8-C9 -177° | 0.81

## C=C[C@H](O/C=C\OC(C)=O)[C@H]1CO1

1: C1-C2-C3-O4 -1°; C2-C3-O4-C5 163°; C3-O4-C5-C6 158°; C5-C6-O7-C8 -178°; C6-O7-C8-C9 180° | 0.00
2: C1-C2-C3-O4 -1°; C2-C3-O4-C5 163°; C3-O4-C5-C6 158°; C5-C6-O7-C8 -175°; C6-O7-C8-C9 -178° | 0.02
3: C1-C2-C3-O4 -132°; C2-C3-O4-C5 158°; C3-O4-C5-C6 178°; C5-C6-O7-C8 177°; C6-O7-C8-C9 179° | 0.18
4: C1-C2-C3-O4 -125°; C2-C3-O4-C5 73°; C3-O4-C5-C6 172°; C5-C6-O7-C8 -175°; C6-O7-C8-C9 -179° | 0.43
5: C1-C2-C3-O4 -118°; C2-C3-O4-C5 -67°; C3-O4-C5-C6 174°; C5-C6-O7-C8 -179°; C6-O7-C8-C9 -180° | 0.80

## C=C[C@H](O/C=C\OC(C)=O)[C@@H]1CO1

1: C1-C2-C3-O4 3°; C2-C3-O4-C5 170°; C3-O4-C5-C6 -180°; C5-C6-O7-C8 177°; C6-O7-C8-C9 179° | 0.00
2: C1-C2-C3-O4 -128°; C2-C3-O4-C5 172°; C3-O4-C5-C6 -179°; C5-C6-O7-C8 -180°; C6-O7-C8-C9 -179° | 0.65
3: C1-C2-C3-O4 -122°; C2-C3-O4-C5 68°; C3-O4-C5-C6 170°; C5-C6-O7-C8 -178°; C6-O7-C8-C9 -178° | 0.92
4: C1-C2-C3-O4 -4°; C2-C3-O4-C5 156°; C3-O4-C5-C6 160°; C5-C6-O7-C8 -176°; C6-O7-C8-C9 -179° | 1.37
5: C1-C2-C3-O4 4°; C2-C3-O4-C5 80°; C3-O4-C5-C6 -1°; C5-C6-O7-C8 -162°; C6-O7-C8-C9 179° | 1.62

## C=C[C@H](O/C=C\OC(C)=O)S(C)(=O)=O

1: C1-C2-C3-O4 -2°; C2-C3-O4-C5 148°; C3-O4-C5-C6 6°; C5-C6-O7-C8 144°; C6-O7-C8-C9 -172° | 0.00
2: C1-C2-C3-O4 0°; C2-C3-O4-C5 94°; C3-O4-C5-C6 -13°; C5-C6-O7-C8 -171°; C6-O7-C8-C9 -179° | 0.95
3: C1-C2-C3-O4 7°; C2-C3-O4-C5 76°; C3-O4-C5-C6 -176°; C5-C6-O7-C8 62°; C6-O7-C8-C9 -175° | 1.00
4: C1-C2-C3-O4 -14°; C2-C3-O4-C5 -61°; C3-O4-C5-C6 -178°; C5-C6-O7-C8 179°; C6-O7-C8-C9 180° | 1.15
5: C1-C2-C3-O4 -14°; C2-C3-O4-C5 -60°; C3-O4-C5-C6 179°; C5-C6-O7-C8 -178°; C6-O7-C8-C9 -179° | 1.15